Computed molecules in contact (isolated molecules, best geometry found, against the relaxed molecules far apart, machine-learned potential, ±0.1 kcal/mol)

pair: energy gained on contact (kcal/mol) | closest contact
CO[C@@H](O)S with formaldehyde, C=O: 7.2 | H···O 1.86 Å
N#CCCCF with hydrogen fluoride, F: 8.8 | N···H 1.81 Å
tetramethylammonium, C[N+](C)(C)C with chloroform, ClC(Cl)Cl: 7.5 | H···Cl 2.97 Å
CC#C[C@@H](C)O with N-methylacetamide, CNC(C)=O: 8.3 | H···O 1.89 Å
[SiH3]CS with chloromethane, CCl: 3.6 | H···H 2.77 Å
CP(C)CCO with methanol, CO: 6.0 | O···H 1.94 Å
O=C(CO)CBr with hydrogen chloride, Cl: 6.3 | O···H 1.83 Å
CO[C@@H](C)Cl with N-methylacetamide, CNC(C)=O: 5.6 | H···O 2.30 Å
dimethyl sulfone, CS(C)(=O)=O with OC=O: 12.7 | O···H 1.74 Å
O=CC/C=C/Br with hydrogen bromide, Br: 5.4 | O···H 1.89 Å
NC1CCC1 with methanethiol, CS: 3.4 | N···H 2.25 Å
cyanide, [C-]#N with tetrahydrofuran, C1CCOC1: 10.3 | N···H 2.66 Å